# Calculated reaction enthalpies from bond strengths (gas phase, 298.15 K, bond dissociation enthalpies in kcal/mol, from a machine-learned potential, ±0.5 kcal/mol)

NCc1cccc(C(F)F)c1 + methane (C) -> CCc1cccc(C(F)F)c1 + ammonia (N); broken C-N in NCc1cccc(C(F)F)c1 73.3, C-H in methane (C) 104.7; formed C-C in CCc1cccc(C(F)F)c1 77.8, N-H in ammonia (N) 107.2; ΔH 178.0 - 185.0 = -7.0 kcal/mol

O=CC(CCO)CC1CCC1 + hydrogen fluoride (F) -> O=CC(F)CCO + methylcyclobutane (CC1CCC1); broken C-C in O=CC(CCO)CC1CCC1 78.2, F-H in hydrogen fluoride (F) 136.3; formed C-F in O=CC(F)CCO 102.4, C-H in methylcyclobutane (CC1CCC1) 100.5; ΔH 214.5 - 202.9 = 11.6 kcal/mol

O=C(O)c1ccc(C(F)(F)F)s1 + chlorine (ClCl) -> hydrogen chloride (Cl) + O=C(O)c1sc(C(F)(F)F)cc1Cl; broken H-C in O=C(O)c1ccc(C(F)(F)F)s1 117.5, Cl-Cl in chlorine (ClCl) 57.8; formed H-Cl in hydrogen chloride (Cl) 103.0, C-Cl in O=C(O)c1sc(C(F)(F)F)cc1Cl 96.7; ΔH 175.3 - 199.7 = -24.4 kcal/mol

CN=C(CCl)CC(C)=O + hydrogen ([H][H]) -> hydrogen chloride (Cl) + CN=C(C)CC(C)=O; broken Cl-C in CN=C(CCl)CC(C)=O 73.6, H-H in hydrogen ([H][H]) 104.1; formed Cl-H in hydrogen chloride (Cl) 103.0, C-H in CN=C(C)CC(C)=O 92.4; ΔH 177.7 - 195.4 = -17.7 kcal/mol